**Calculated conformers (gas phase, atoms numbered as in the SMILES, hydrogens last, ±0.1 kcal/mol)**

CCCNC(=O)c1cccc(C)c1:

conformer  shape                                                                   ΔE (kcal/mol)
1          C1-C2-C3-N4 -179°; C2-C3-N4-C5 78°; C3-N4-C5-O6 5°; N4-C5-C7-C8 -24°    0.00
2          C1-C2-C3-N4 62°; C2-C3-N4-C5 77°; C3-N4-C5-O6 4°; N4-C5-C7-C8 -24°      0.06
3          C1-C2-C3-N4 62°; C2-C3-N4-C5 85°; C3-N4-C5-O6 0°; N4-C5-C7-C8 28°       0.13
4          C1-C2-C3-N4 -178°; C2-C3-N4-C5 85°; C3-N4-C5-O6 1°; N4-C5-C7-C8 26°     0.18
5          C1-C2-C3-N4 -63°; C2-C3-N4-C5 -78°; C3-N4-C5-O6 -4°; N4-C5-C7-C8 -156°  0.20

CCCNC(=O)c1cccc(C2CC2)c1:

conformer  shape                                                                                        ΔE (kcal/mol)
1          C1-C2-C3-N4 179°; C2-C3-N4-C5 79°; C3-N4-C5-O6 5°; N4-C5-C7-C8 -26°; C10-C11-C12-C13 145°    0.00
2          C1-C2-C3-N4 -62°; C2-C3-N4-C5 -79°; C3-N4-C5-O6 -5°; N4-C5-C7-C8 21°; C10-C11-C12-C13 -146°  0.02
3          C1-C2-C3-N4 -62°; C2-C3-N4-C5 99°; C3-N4-C5-O6 3°; N4-C5-C7-C8 -25°; C10-C11-C12-C13 143°    0.11
4          C1-C2-C3-N4 178°; C2-C3-N4-C5 -78°; C3-N4-C5-O6 -5°; N4-C5-C7-C8 -156°; C10-C11-C12-C13 36°  0.41
5          C1-C2-C3-N4 62°; C2-C3-N4-C5 77°; C3-N4-C5-O6 4°; N4-C5-C7-C8 155°; C10-C11-C12-C13 -36°     0.47

CCCNC(=O)c1cccc(CO)c1:

conformer  shape                                                                                         ΔE (kcal/mol)
1          C1-C2-C3-N4 177°; C2-C3-N4-C5 -80°; C3-N4-C5-O6 -3°; N4-C5-C7-C8 24°; C10-C11-C12-O13 53°     0.00
2          C1-C2-C3-N4 63°; C2-C3-N4-C5 83°; C3-N4-C5-O6 2°; N4-C5-C7-C8 -158°; C10-C11-C12-O13 -139°    0.10
3          C1-C2-C3-N4 63°; C2-C3-N4-C5 78°; C3-N4-C5-O6 4°; N4-C5-C7-C8 -24°; C10-C11-C12-O13 61°       0.22
4          C1-C2-C3-N4 63°; C2-C3-N4-C5 82°; C3-N4-C5-O6 0°; N4-C5-C7-C8 21°; C10-C11-C12-O13 -49°       0.23
5          C1-C2-C3-N4 179°; C2-C3-N4-C5 -80°; C3-N4-C5-O6 -4°; N4-C5-C7-C8 -159°; C10-C11-C12-O13 153°  0.53

CCCNC(=O)c1cccc(F)c1:

conformer  shape                                                                   ΔE (kcal/mol)
1          C1-C2-C3-N4 -178°; C2-C3-N4-C5 79°; C3-N4-C5-O6 4°; N4-C5-C7-C8 -24°    0.00
2          C1-C2-C3-N4 62°; C2-C3-N4-C5 77°; C3-N4-C5-O6 4°; N4-C5-C7-C8 -24°      0.07
3          C1-C2-C3-N4 63°; C2-C3-N4-C5 83°; C3-N4-C5-O6 1°; N4-C5-C7-C8 25°       0.16
4          C1-C2-C3-N4 -178°; C2-C3-N4-C5 86°; C3-N4-C5-O6 1°; N4-C5-C7-C8 25°     0.19
5          C1-C2-C3-N4 178°; C2-C3-N4-C5 166°; C3-N4-C5-O6 -4°; N4-C5-C7-C8 -157°  0.73

CCCNC(=O)c1cccc(NC(C)=O)c1:

conformer  shape                                                                                      ΔE (kcal/mol)
1          C1-C2-C3-N4 62°; C2-C3-N4-C5 78°; C3-N4-C5-O6 2°; N4-C5-C7-C8 160°; C10-C11-N12-C13 -170°  0.00
2          C1-C2-C3-N4 -178°; C2-C3-N4-C5 82°; C3-N4-C5-O6 5°; N4-C5-C7-C8 -19°; C10-C11-N12-C13 1°   0.09
3          C1-C2-C3-N4 62°; C2-C3-N4-C5 78°; C3-N4-C5-O6 3°; N4-C5-C7-C8 -22°; C10-C11-N12-C13 4°     0.18
4          C1-C2-C3-N4 -62°; C2-C3-N4-C5 100°; C3-N4-C5-O6 3°; N4-C5-C7-C8 -21°; C10-C11-N12-C13 -2°  0.26
5          C1-C2-C3-N4 -178°; C2-C3-N4-C5 86°; C3-N4-C5-O6 1°; N4-C5-C7-C8 22°; C10-C11-N12-C13 0°    0.27

CCCNC(=O)c1cccc(OC)c1:

conformer  shape                                                                                       ΔE (kcal/mol)
1          C1-C2-C3-N4 -63°; C2-C3-N4-C5 -80°; C3-N4-C5-O6 -4°; N4-C5-C7-C8 19°; C10-C11-O12-C13 179°  0.00
2          C1-C2-C3-N4 -62°; C2-C3-N4-C5 99°; C3-N4-C5-O6 3°; N4-C5-C7-C8 -24°; C10-C11-O12-C13 -180°  0.09
3          C1-C2-C3-N4 63°; C2-C3-N4-C5 86°; C3-N4-C5-O6 1°; N4-C5-C7-C8 26°; C10-C11-O12-C13 179°     0.09
4          C1-C2-C3-N4 -179°; C2-C3-N4-C5 85°; C3-N4-C5-O6 2°; N4-C5-C7-C8 25°; C10-C11-O12-C13 180°   0.11
5          C1-C2-C3-N4 -63°; C2-C3-N4-C5 105°; C3-N4-C5-O6 1°; N4-C5-C7-C8 25°; C10-C11-O12-C13 180°   0.17